Computed proton affinities (gas phase, 298.15 K, ±2 kJ/mol)

**O=C(O)CC=CO[N+](=O)[O-]**

ion formed: atom; proton affinity (kJ/mol)
- O=[N+]([O-])OC=CCC(O)=[OH+]: O; 808
- O=C([OH2+])CC=CO[N+](=O)[O-]: O; 723

**O=C(O)c1cc2cccc(F)c2[nH]1**

- OC(=[OH+])c1cc2cccc(F)c2[nH]1: O; 828

**CN(C)CCCCC(C)(C)C**

- C[NH+](C)CCCCC(C)(C)C: N; 974